Conformers, calculated (gas phase, atoms numbered as in the SMILES, hydrogens last, ±0.004 eV)

Cl[C@H]1CC[C@H]2CCN[C@@H]2CC1:

conformer: shape, relative energy (eV)
1: differs in other angles, 0.000
2: differs in other angles, 0.010
3: differs in other angles, 0.066
4: differs in other angles, 0.177

Cl[C@H]1CC[C@@H]2CCN[C@H]2CC1:

1: differs in other angles, 0.000
2: differs in other angles, 0.025
3: differs in other angles, 0.051
4: differs in other angles, 0.057
5: differs in other angles, 0.144

Cl[C@H]1CC[C@@H]2CCN[C@@H]2CC1:

1: differs in other angles, 0.000
2: differs in other angles, 0.034
3: differs in other angles, 0.094
4: differs in other angles, 0.160
5: differs in other angles, 0.294

Cl[C@H]1CC[C@@H]2CNCC[C@H]2N1:

1: Cl1 on C2 equatorial; C6 on C5 equatorial; C9 on C10 equatorial; C4 on C5 equatorial; N11 on C10 equatorial, 0.000
2: differs in other angles, 0.045
3: differs in other angles, 0.057
4: differs in other angles, 0.293